## Bond strengths (computed, gas phase, 298.15 K, machine-learned potential, ±2 kJ/mol)

### CSc1cccc(OC(C)=O)c1F

bond,radicals formed,bond dissociation enthalpy (kJ/mol)
C-F,CSc1[c]c(OC(C)=O)ccc1 + [F],512.3
C-H,CSc1cc[c]c(OC(C)=O)c1F + [H],481.7
C-H,CSc1[c]ccc(OC(C)=O)c1F + [H],477.7
C-H,CSc1c[c]cc(OC(C)=O)c1F + [H],475.5
C-O,CSc1ccc[c]c1F + CC([O])=O,418.9
C-H,[CH2]C(=O)Oc1cccc(SC)c1F + [H],412.8
C-H,[CH2]Sc1cccc(OC(C)=O)c1F + [H],398.9
C-C,CSc1cccc(O[C]=O)c1F + [CH3],398.4
C-S,C[S] + CC(=O)Oc1ccc[c]c1F,366.8
C-O,CSc1cccc([O])c1F + C[C]=O,319.2
C-S,[CH3] + CC(=O)Oc1cccc([S])c1F,285.2

### Cc1c(N)cccc1-c1ccccc1

bond,radicals formed,bond dissociation enthalpy (kJ/mol)
C-C,Cc1[c]cccc1N + [c]1ccccc1,483.8
C-H,Cc1c(-c2ccccc2)[c]ccc1N + [H],474.3
C-H,Cc1c(N)[c]ccc1-c1ccccc1 + [H],473.2
C-H,Cc1c(N)cccc1-c1[c]cccc1 + [H],472.8
C-H,Cc1c(N)cccc1-c1cc[c]cc1 + [H],471.9
C-H,Cc1c(N)c[c]cc1-c1ccccc1 + [H],471.2
C-H,Cc1c(N)cccc1-c1c[c]ccc1 + [H],470.3
C-N,Cc1[c]cccc1-c1ccccc1 + [NH2],433.3
C-C,[CH3] + Nc1[c]c(-c2ccccc2)ccc1,426.9
N-H,Cc1c([NH])cccc1-c1ccccc1 + [H],376.6
C-H,[CH2]c1c(N)cccc1-c1ccccc1 + [H],372.1

### Cc1c(O)cccc1CN

bond,radicals formed,bond dissociation enthalpy (kJ/mol)
C-H,Cc1c(O)[c]ccc1CN + [H],473.9
C-H,Cc1c(CN)[c]ccc1O + [H],473.6
C-H,Cc1c(O)c[c]cc1CN + [H],472.0
C-O,Cc1[c]cccc1CN + [OH],464.2
C-C,[CH3] + NCc1[c]c(O)ccc1,432.2
N-H,Cc1c(O)cccc1C[NH] + [H],419.2
C-C,Cc1[c]cccc1O + [CH2]N,394.3
C-H,[CH2]c1c(O)cccc1CN + [H],372.2
O-H,Cc1c([O])cccc1CN + [H],359.8
C-H,Cc1c(O)cccc1[CH]N + [H],341.4
C-N,[CH2]c1cccc(O)c1C + [NH2],305.9